## Conformers (calculated, gas phase, atoms numbered as in the SMILES, hydrogens last, machine-learned potential, ±0.4 kJ/mol)

### N#Cc1ccc(/C=C\COc2ccccc2)cc1

| conformer | shape | energy above the lowest (kJ/mol) |
| --- | --- | --- |
| 1 | C5-C6-C7-C8 -144°; C7-C8-C9-O10 -95°; C8-C9-O10-C11 -179°; C9-O10-C11-C12 -2° | 0.00 |
| 2 | C5-C6-C7-C8 -137°; C7-C8-C9-O10 133°; C8-C9-O10-C11 -75°; C9-O10-C11-C12 -6° | 1.50 |
| 3 | C5-C6-C7-C8 33°; C7-C8-C9-O10 151°; C8-C9-O10-C11 180°; C9-O10-C11-C12 2° | 2.42 |
| 4 | C5-C6-C7-C8 146°; C7-C8-C9-O10 -146°; C8-C9-O10-C11 -179°; C9-O10-C11-C12 0° | 2.47 |
| 5 | C5-C6-C7-C8 -58°; C7-C8-C9-O10 -7°; C8-C9-O10-C11 -71°; C9-O10-C11-C12 -3° | 2.97 |

### C[P@](CC(=O)O)[C@H](Cl)C(=O)c1nc(N[C@@H](Cl)CCO)no1

| conformer | shape | energy above the lowest (kJ/mol) |
| --- | --- | --- |
| 1 | C1-P2-C3-C4 71°; P2-C3-C4-O5 -87°; C3-C4-O6-H27 -177°; C1-P2-C7-Cl8 -74°; P2-C7-C9-O10 13°; hydrogen bond N14-H···O19 2.01 Å | 0.00 |
| 2 | C1-P2-C3-C4 78°; P2-C3-C4-O5 -21°; C3-C4-O6-H27 178°; C1-P2-C7-Cl8 48°; P2-C7-C9-O10 96°; hydrogen bond N14-H···O19 2.25 Å | 2.92 |
| 3 | C1-P2-C3-C4 -56°; P2-C3-C4-O5 -73°; C3-C4-O6-H27 -178°; C1-P2-C7-Cl8 -82°; P2-C7-C9-O10 18° | 9.92 |
| 4 | C1-P2-C3-C4 -23°; P2-C3-C4-O5 -39°; C3-C4-O6-H27 178°; C1-P2-C7-Cl8 -167°; P2-C7-C9-O10 88° | 10.84 |
| 5 | C1-P2-C3-C4 88°; P2-C3-C4-O5 110°; C3-C4-O6-H27 180°; C1-P2-C7-Cl8 172°; P2-C7-C9-O10 82° | 16.24 |

### C[P@](CC(=O)O)[C@@H](Cl)C(=O)c1nc(N[C@H](Cl)CCO)no1

| conformer | shape | energy above the lowest (kJ/mol) |
| --- | --- | --- |
| 1 | C1-P2-C3-C4 -42°; P2-C3-C4-O5 -85°; C3-C4-O6-H27 180°; C1-P2-C7-Cl8 -168°; P2-C7-C9-O10 -84°; hydrogen bond O6-H···O19 1.79 Å | 0.00 |
| 2 | C1-P2-C3-C4 -40°; P2-C3-C4-O5 -76°; C3-C4-O6-H27 -177°; C1-P2-C7-Cl8 177°; P2-C7-C9-O10 -89° | 34.36 |
| 3 | C1-P2-C3-C4 82°; P2-C3-C4-O5 -35°; C3-C4-O6-H27 179°; C1-P2-C7-Cl8 173°; P2-C7-C9-O10 -10°; hydrogen bond N14-H···O19 2.06 Å | 38.89 |
| 4 | C1-P2-C3-C4 83°; P2-C3-C4-O5 -72°; C3-C4-O6-H27 -178°; C1-P2-C7-Cl8 -63°; P2-C7-C9-O10 -24° | 44.38 |
| 5 | C1-P2-C3-C4 82°; P2-C3-C4-O5 -28°; C3-C4-O6-H27 179°; C1-P2-C7-Cl8 -174°; P2-C7-C9-O10 116° | 45.97 |

### C[P@](CC(=O)O)[C@@H](Cl)C(=O)c1nc(N[C@@H](Cl)CCO)no1

| conformer | shape | energy above the lowest (kJ/mol) |
| --- | --- | --- |
| 1 | C1-P2-C3-C4 -37°; P2-C3-C4-O5 91°; C3-C4-O6-H27 179°; C1-P2-C7-Cl8 175°; P2-C7-C9-O10 -14° | 0.00 |
| 2 | C1-P2-C3-C4 -169°; P2-C3-C4-O5 4°; C3-C4-O6-H27 -174°; C1-P2-C7-Cl8 64°; P2-C7-C9-O10 62°; hydrogen bond O6-H···O19 1.76 Å | 0.22 |
| 3 | C1-P2-C3-C4 76°; P2-C3-C4-O5 -78°; C3-C4-O6-H27 -178°; C1-P2-C7-Cl8 56°; P2-C7-C9-O10 -27° | 2.90 |
| 4 | C1-P2-C3-C4 -170°; P2-C3-C4-O5 -2°; C3-C4-O6-H27 -8°; C1-P2-C7-Cl8 -81°; P2-C7-C9-O10 -93°; hydrogen bond O6-H···O19 1.78 Å | 5.44 |
| 5 | C1-P2-C3-C4 -36°; P2-C3-C4-O5 -74°; C3-C4-O6-H27 -178°; C1-P2-C7-Cl8 175°; P2-C7-C9-O10 -8° | 9.95 |

### CCc1ccccc1Sc1cnc(C)c(CO)c1

| conformer | shape | energy above the lowest (kJ/mol) |
| --- | --- | --- |
| 1 | C1-C2-C3-C4 -74°; C7-C8-S9-C10 116°; C8-S9-C10-C11 130°; C13-C15-C16-O17 68°; C15-C16-O17-H34 55° | 0.00 |
| 2 | C1-C2-C3-C4 -95°; C7-C8-S9-C10 -109°; C8-S9-C10-C11 -154°; C13-C15-C16-O17 -70°; C15-C16-O17-H34 -55° | 0.09 |
| 3 | C1-C2-C3-C4 95°; C7-C8-S9-C10 106°; C8-S9-C10-C11 -21°; C13-C15-C16-O17 -72°; C15-C16-O17-H34 -55° | 1.67 |
| 4 | C1-C2-C3-C4 -95°; C7-C8-S9-C10 -111°; C8-S9-C10-C11 26°; C13-C15-C16-O17 -178°; C15-C16-O17-H34 -179° | 2.87 |
| 5 | C1-C2-C3-C4 92°; C7-C8-S9-C10 -89°; C8-S9-C10-C11 -171°; C13-C15-C16-O17 -179°; C15-C16-O17-H34 -179° | 3.48 |

### CP(C)CCN=[N+]=[N-]

| conformer | shape | energy above the lowest (kJ/mol) |
| --- | --- | --- |
| 1 | C1-P2-C4-C5 84°; P2-C4-C5-N6 -64°; C4-C5-N6-N7 -60° | 0.00 |
| 2 | C1-P2-C4-C5 179°; P2-C4-C5-N6 178°; C4-C5-N6-N7 66° | 0.59 |
| 3 | C1-P2-C4-C5 175°; P2-C4-C5-N6 179°; C4-C5-N6-N7 -65° | 0.64 |
| 4 | C1-P2-C4-C5 90°; P2-C4-C5-N6 -64°; C4-C5-N6-N7 179° | 1.78 |
| 5 | C1-P2-C4-C5 78°; P2-C4-C5-N6 178°; C4-C5-N6-N7 -179° | 2.28 |